**Proton affinities of CC(=O)NCSCN (computed, isolated molecules, 298.15 K, ±0.5 kcal/mol)**

ion formed: atom; proton affinity (kcal/mol)
- CC(=O)NCSC[NH3+]: N; 232.6
- CC(=[OH+])NCSCN: O; 220.8
- CC(=O)NC[SH+]CN: S; 206.2